Conformers, computed (isolated molecules, atoms numbered as in the SMILES, hydrogens last, from a machine-learned potential, ±0.1 kcal/mol)

**NC(=O)[C@H](NC(F)(F)F)C(=O)O**

| conformer | shape | relative energy (kcal/mol) |
| --- | --- | --- |
| 1 | H13-N1-C2-O3 -178°; N1-C2-C4-N5 -2°; C2-C4-N5-C6 107°; C4-N5-C6-F7 57°; C2-C4-C10-O11 138°; hydrogen bond N5-H···O11 2.07 Å; hydrogen bond O12-H···O3 1.76 Å | 0.00 |
| 2 | H13-N1-C2-O3 6°; N1-C2-C4-N5 174°; C2-C4-N5-C6 129°; C4-N5-C6-F7 -58°; C2-C4-C10-O11 -63°; hydrogen bond N1-H···O11 2.09 Å; hydrogen bond N5-H···O3 2.01 Å; hydrogen bond O12-H···N5 1.98 Å | 0.93 |
| 3 | H13-N1-C2-O3 173°; N1-C2-C4-N5 173°; C2-C4-N5-C6 138°; C4-N5-C6-F7 60°; C2-C4-C10-O11 -66°; hydrogen bond N1-H···O11 2.10 Å; hydrogen bond N5-H···O3 2.03 Å | 3.91 |
| 4 | H13-N1-C2-O3 -3°; N1-C2-C4-N5 -24°; C2-C4-N5-C6 148°; C4-N5-C6-F7 -67°; C2-C4-C10-O11 92° | 4.75 |

**NC(=O)[C@H](NCF)C(=O)O**

| conformer | shape | relative energy (kcal/mol) |
| --- | --- | --- |
| 1 | H11-N1-C2-O3 168°; N1-C2-C4-N5 174°; C2-C4-N5-C6 135°; C4-N5-C6-F7 -60°; C2-C4-C8-O9 -65°; hydrogen bond N1-H···O9 2.11 Å; hydrogen bond N5-H···O3 2.05 Å; hydrogen bond O10-H···N5 1.93 Å | 0.00 |
| 2 | H11-N1-C2-O3 177°; N1-C2-C4-N5 -6°; C2-C4-N5-C6 94°; C4-N5-C6-F7 -96°; C2-C4-C8-O9 140°; hydrogen bond N5-H···O9 2.11 Å; hydrogen bond O10-H···O3 1.72 Å | 0.54 |
| 3 | H11-N1-C2-O3 -3°; N1-C2-C4-N5 -10°; C2-C4-N5-C6 -75°; C4-N5-C6-F7 113°; C2-C4-C8-O9 147°; hydrogen bond O10-H···O3 1.69 Å | 2.07 |
| 4 | H11-N1-C2-O3 171°; N1-C2-C4-N5 172°; C2-C4-N5-C6 151°; C4-N5-C6-F7 -59°; C2-C4-C8-O9 -56°; hydrogen bond N1-H···O9 2.04 Å; hydrogen bond N5-H···O3 2.07 Å | 3.44 |

**NC(=O)[C@H](NOc1ccccc1)C(=O)O**

| conformer | shape | relative energy (kcal/mol) |
| --- | --- | --- |
| 1 | H16-N1-C2-O3 -177°; N1-C2-C4-N5 -6°; C2-C4-N5-O6 93°; C4-N5-O6-C7 -134°; N5-O6-C7-C8 165°; hydrogen bond N5-H···O14 2.13 Å; hydrogen bond O15-H···O3 1.73 Å | 0.00 |
| 2 | H16-N1-C2-O3 -173°; N1-C2-C4-N5 -26°; C2-C4-N5-O6 -68°; C4-N5-O6-C7 138°; N5-O6-C7-C8 13°; hydrogen bond O15-H···O3 1.68 Å | 0.39 |
| 3 | H16-N1-C2-O3 175°; N1-C2-C4-N5 165°; C2-C4-N5-O6 139°; C4-N5-O6-C7 139°; N5-O6-C7-C8 -165°; hydrogen bond N1-H···O14 2.06 Å; hydrogen bond N5-H···O3 2.07 Å | 1.58 |
| 4 | H16-N1-C2-O3 -174°; N1-C2-C4-N5 -31°; C2-C4-N5-O6 -70°; C4-N5-O6-C7 177°; N5-O6-C7-C8 110°; hydrogen bond O15-H···O3 1.68 Å | 4.14 |

**NC(=O)[C@H](N[SiH3])C(=O)O**

| conformer | shape | relative energy (kcal/mol) |
| --- | --- | --- |
| 1 | H10-N1-C2-O3 -2°; N1-C2-C4-N5 0°; C2-C4-N5-Si6 102°; C2-C4-C7-O8 136°; C4-C7-O9-H17 13°; hydrogen bond N5-H···O8 2.12 Å; hydrogen bond O9-H···O3 1.77 Å | 0.00 |
| 2 | H10-N1-C2-O3 8°; N1-C2-C4-N5 178°; C2-C4-N5-Si6 132°; C2-C4-C7-O8 -64°; C4-C7-O9-H17 0°; hydrogen bond N1-H···O8 2.11 Å; hydrogen bond N5-H···O3 2.05 Å | 0.18 |
| 3 | H10-N1-C2-O3 -174°; N1-C2-C4-N5 2°; C2-C4-N5-Si6 -131°; C2-C4-C7-O8 136°; C4-C7-O9-H17 12°; hydrogen bond O9-H···O3 1.78 Å | 0.40 |
| 4 | H10-N1-C2-O3 -174°; N1-C2-C4-N5 -20°; C2-C4-N5-Si6 142°; C2-C4-C7-O8 89°; C4-C7-O9-H17 176° | 4.64 |

**NC(=O)N[C@H](C(=O)O)C(F)F**

| conformer | shape | relative energy (kcal/mol) |
| --- | --- | --- |
| 1 | H12-N1-C2-O3 -9°; N1-C2-N4-C5 -175°; C2-N4-C5-C6 -77°; N4-C5-C6-O7 -126°; C5-C6-O8-H16 2°; hydrogen bond O8-H···O3 1.72 Å | 0.00 |
| 2 | H12-N1-C2-O3 -152°; N1-C2-N4-C5 170°; C2-N4-C5-C6 -121°; N4-C5-C6-O7 -2°; C5-C6-O8-H16 178° | 0.96 |
| 3 | H12-N1-C2-O3 154°; N1-C2-N4-C5 -178°; C2-N4-C5-C6 -165°; N4-C5-C6-O7 -12°; C5-C6-O8-H16 177° | 1.02 |
| 4 | H12-N1-C2-O3 -163°; N1-C2-N4-C5 -165°; C2-N4-C5-C6 -83°; N4-C5-C6-O7 -116°; C5-C6-O8-H16 -4°; hydrogen bond O8-H···O3 1.70 Å | 1.95 |

**NC(=O)N[C@H](C(=O)O)[C@@H]1CO1**

| conformer | shape | relative energy (kcal/mol) |
| --- | --- | --- |
| 1 | H12-N1-C2-O3 -156°; N1-C2-N4-C5 168°; C2-N4-C5-C6 -152°; N4-C5-C6-O7 7°; C5-C6-O8-H16 7°; hydrogen bond O8-H···O11 1.89 Å | 0.00 |
| 2 | H12-N1-C2-O3 -9°; N1-C2-N4-C5 -162°; C2-N4-C5-C6 -80°; N4-C5-C6-O7 -127°; C5-C6-O8-H16 -1°; hydrogen bond N4-H···O11 2.06 Å; hydrogen bond O8-H···O3 1.67 Å | 0.73 |
| 3 | H12-N1-C2-O3 -15°; N1-C2-N4-C5 169°; C2-N4-C5-C6 -146°; N4-C5-C6-O7 -5°; C5-C6-O8-H16 178° | 1.85 |
| 4 | H12-N1-C2-O3 151°; N1-C2-N4-C5 -171°; C2-N4-C5-C6 -68°; N4-C5-C6-O7 -29°; C5-C6-O8-H16 178° | 2.81 |
| 5 | H12-N1-C2-O3 -154°; N1-C2-N4-C5 167°; C2-N4-C5-C6 -68°; N4-C5-C6-O7 -22°; C5-C6-O8-H16 -179° | 2.85 |